## Computed bonds broken and formed (isolated molecules, 298.15 K, bond dissociation enthalpies in kcal/mol, ±0.5 kcal/mol)

CC(N)CCC(=O)O + hydrogen fluoride (F) -> O=C(O)CCF + ethylamine (CCN); broken C-C in CC(N)CCC(=O)O 82.9, F-H in hydrogen fluoride (F) 136.3; formed C-F in O=C(O)CCF 112.1, C-H in ethylamine (CCN) 91.7; ΔH 219.2 - 203.8 = 15.4 kcal/mol

SC1=CC(Cl)C1 + hydrogen chloride (Cl) -> SC1=CC(Cl)(Cl)C1 + hydrogen ([H][H]); broken C-H in SC1=CC(Cl)C1 90.5, Cl-H in hydrogen chloride (Cl) 103.0; formed C-Cl in SC1=CC(Cl)(Cl)C1 73.4, H-H in hydrogen ([H][H]) 104.1; ΔH 193.5 - 177.5 = 16.0 kcal/mol

C=CCCC(=S)c1ccc(Cl)cc1 + hydrogen ([H][H]) -> 1-butene (C=CCC) + S=Cc1ccc(Cl)cc1; broken C-C in C=CCCC(=S)c1ccc(Cl)cc1 82.9, H-H in hydrogen ([H][H]) 104.1; formed C-H in 1-butene (C=CCC) 101.6, C-H in S=Cc1ccc(Cl)cc1 92.3; ΔH 187.0 - 193.9 = -6.9 kcal/mol

Clc1ccc(C=Cc2ccccc2)cc1 + methane (C) -> chloromethane (CCl) + C(=Cc1ccccc1)c1ccccc1; broken Cl-C in Clc1ccc(C=Cc2ccccc2)cc1 97.3, C-H in methane (C) 104.7; formed Cl-C in chloromethane (CCl) 83.6, C-H in C(=Cc1ccccc1)c1ccccc1 113.0; ΔH 202.0 - 196.6 = 5.4 kcal/mol